# Computed bonds broken and formed (gas phase, 298.15 K, bond dissociation enthalpies in kJ/mol, ±2 kJ/mol)

Brc1ccc(Br)nn1 + Cl -> Clc1cc(Br)nnc1Br + [H][H]
Broken: C-H in Brc1ccc(Br)nn1 472, Cl-H in Cl 431
Formed: C-Cl in Clc1cc(Br)nnc1Br 393, H-H in [H][H] 435
ΔH = 903 - 828 = 75 kJ/mol